**Enthalpies of isomers of C8H13NO3 (calculated, isolated molecules, 298.15 K, from a machine-learned potential, ±0.2 kcal/mol)**

isomer: relative enthalpy (kcal/mol)
C=C[C@H](N/C=C/COC)C(=O)O: 0.0
C=C[C@H](N/C=C\COC)C(=O)O: 2.0